Calculated conformers (isolated molecules, atoms numbered as in the SMILES, hydrogens last, machine-learned potential, ±0.004 eV):

**O=S(=O)([C@@H]1CCOC1)[C@@H]1c2c(Cl)cc(O)cc2[C@H](Cl)C[C@H]1Br**

| conformer | shape | ΔE (eV) |
| --- | --- | --- |
| 1 | O1-S2-C4-C5 43°; O1-S2-C9-C10 166°; C13-C14-O15-H32 -180° | 0.000 |
| 2 | O1-S2-C4-C5 63°; O1-S2-C9-C10 109°; C13-C14-O15-H32 -180° | 0.019 |
| 3 | O1-S2-C4-C5 173°; O1-S2-C9-C10 36°; C13-C14-O15-H32 -1° | 0.026 |
| 4 | O1-S2-C4-C5 35°; O1-S2-C9-C10 -89°; C13-C14-O15-H32 0° | 0.031 |
| 5 | O1-S2-C4-C5 44°; O1-S2-C9-C10 163°; C13-C14-O15-H32 -1° | 0.072 |

**COC(=O)[C@@H]1OCS[C@@]1(N)C(=O)O**

| conformer | shape | ΔE (eV) |
| --- | --- | --- |
| 1 | C1-O2-C3-O4 5°; O2-C3-C5-O6 -167°; S8-C9-N10-H20 -55°; S8-C9-C11-O12 90°; C9-C11-O13-H22 177° | 0.000 |
| 2 | C1-O2-C3-O4 2°; O2-C3-C5-O6 -118°; S8-C9-N10-H20 -49°; S8-C9-C11-O12 105°; C9-C11-O13-H22 178° | 0.022 |
| 3 | C1-O2-C3-O4 -3°; O2-C3-C5-O6 171°; S8-C9-N10-H20 -165°; S8-C9-C11-O12 83°; C9-C11-O13-H22 -4°; hydrogen bond O13-H···N10 1.95 Å | 0.026 |
| 4 | C1-O2-C3-O4 -2°; O2-C3-C5-O6 22°; S8-C9-N10-H20 -52°; S8-C9-C11-O12 88°; C9-C11-O13-H22 178° | 0.044 |
| 5 | C1-O2-C3-O4 0°; O2-C3-C5-O6 21°; S8-C9-N10-H20 -78°; S8-C9-C11-O12 47°; C9-C11-O13-H22 -5°; hydrogen bond O13-H···N10 1.92 Å | 0.100 |

**COC(=O)[C@@H]1OCS[C@]1(N)C(=O)O**

| conformer | shape | ΔE (eV) |
| --- | --- | --- |
| 1 | C1-O2-C3-O4 10°; O2-C3-C5-O6 -157°; S8-C9-N10-H20 77°; S8-C9-C11-O12 -37°; C9-C11-O13-H22 -3°; hydrogen bond O13-H···N10 1.90 Å | 0.000 |
| 2 | C1-O2-C3-O4 12°; O2-C3-C5-O6 -145°; S8-C9-N10-H20 156°; S8-C9-C11-O12 -78°; C9-C11-O13-H22 3°; hydrogen bond O13-H···N10 1.89 Å | 0.043 |
| 3 | C1-O2-C3-O4 -2°; O2-C3-C5-O6 -19°; S8-C9-N10-H20 -179°; S8-C9-C11-O12 95°; C9-C11-O13-H22 178° | 0.047 |
| 4 | C1-O2-C3-O4 -6°; O2-C3-C5-O6 34°; S8-C9-N10-H20 80°; S8-C9-C11-O12 -41°; C9-C11-O13-H22 -1°; hydrogen bond O13-H···N10 1.90 Å | 0.087 |
| 5 | C1-O2-C3-O4 7°; O2-C3-C5-O6 -163°; S8-C9-N10-H20 -175°; S8-C9-C11-O12 153°; C9-C11-O13-H22 8° | 0.131 |

**C#Cc1cc(OC)sc1[C@@H](C)CCC**

| conformer | shape | ΔE (eV) |
| --- | --- | --- |
| 1 | C4-C5-O6-C7 0°; S8-C9-C10-C11 -65°; C9-C10-C12-C13 56°; C10-C12-C13-C14 62° | 0.000 |
| 2 | C4-C5-O6-C7 0°; S8-C9-C10-C11 -64°; C9-C10-C12-C13 58°; C10-C12-C13-C14 179° | 0.002 |
| 3 | C4-C5-O6-C7 0°; S8-C9-C10-C11 117°; C9-C10-C12-C13 59°; C10-C12-C13-C14 178° | 0.048 |
| 4 | C4-C5-O6-C7 -178°; S8-C9-C10-C11 -65°; C9-C10-C12-C13 56°; C10-C12-C13-C14 62° | 0.052 |
| 5 | C4-C5-O6-C7 178°; S8-C9-C10-C11 -62°; C9-C10-C12-C13 58°; C10-C12-C13-C14 178° | 0.054 |

**Nc1ccc(CC(=O)C(=O)CC(=O)O)cc1**

| conformer | shape | ΔE (eV) |
| --- | --- | --- |
| 1 | H17-N1-C2-C3 27°; C4-C5-C6-C7 -106°; C5-C6-C7-O8 -106°; C6-C7-C9-O10 19°; C7-C9-C11-C12 59° | 0.000 |
| 2 | H17-N1-C2-C3 156°; C4-C5-C6-C7 99°; C5-C6-C7-O8 92°; C6-C7-C9-O10 0°; C7-C9-C11-C12 68° | 0.002 |
| 3 | H17-N1-C2-C3 -156°; C4-C5-C6-C7 99°; C5-C6-C7-O8 92°; C6-C7-C9-O10 0°; C7-C9-C11-C12 68° | 0.003 |
| 4 | H17-N1-C2-C3 26°; C4-C5-C6-C7 -80°; C5-C6-C7-O8 100°; C6-C7-C9-O10 -19°; C7-C9-C11-C12 -57° | 0.015 |
| 5 | H17-N1-C2-C3 27°; C4-C5-C6-C7 79°; C5-C6-C7-O8 -99°; C6-C7-C9-O10 16°; C7-C9-C11-C12 -178° | 0.026 |

**CCC(=O)[C@@H]1CCCS1**

| conformer | shape | ΔE (eV) |
| --- | --- | --- |
| 1 | C1-C2-C3-O4 10°; C2-C3-C5-C6 -170° | 0.000 |
| 2 | C1-C2-C3-O4 8°; C2-C3-C5-C6 -166° | 0.044 |
| 3 | C1-C2-C3-O4 -88°; C2-C3-C5-C6 -172° | 0.046 |